## Bond dissociation enthalpies (calculated, gas phase, 298.15 K, some bonds left out, ±0.4 kcal/mol)

### O=NOCCF

| bond | radicals formed | bond dissociation enthalpy (kcal/mol) |
| --- | --- | --- |
| C-F | [CH2]CON=O + [F] | 112.5 |
| C-H | O=NOC[CH]F + [H] | 99.9 |
| C-C | [CH2]ON=O + [CH2]F | 89.0 |
| C-O | [O]N=O + [CH2]CF | 59.6 |
| N-O | [N]=O + [O]CCF | 41.9 |

### O=NOCCl

| bond | radicals formed | bond dissociation enthalpy (kcal/mol) |
| --- | --- | --- |
| C-Cl | [CH2]ON=O + [Cl] | 81.3 |
| C-O | [O]N=O + [CH2]Cl | 57.3 |
| N-O | [N]=O + [O]CCl | 38.6 |

### O=NOCF

| bond | radicals formed | bond dissociation enthalpy (kcal/mol) |
| --- | --- | --- |
| C-F | [CH2]ON=O + [F] | 114.5 |
| C-O | [O]N=O + [CH2]F | 65.7 |
| N-O | [N]=O + [O]CF | 37.4 |

### O=NOCOC(F)(F)F

| bond | radicals formed | bond dissociation enthalpy (kcal/mol) |
| --- | --- | --- |
| C-F | O=NOCO[C](F)F + [F] | 128.1 |
| C-O | [O]CON=O + F[C](F)F | 101.5 |
| C-O | [CH2]ON=O + [O]C(F)(F)F | 97.9 |
| C-O | [O]N=O + [CH2]OC(F)(F)F | 61.8 |
| N-O | [N]=O + [O]COC(F)(F)F | 39.0 |